## Isomers (computed, isolated molecules, 298.15 K)

### C7H10N2O2 (±0.9 kJ/mol)

isomer,ΔH relative to the lowest isomer listed (kJ/mol)
CC(=O)[C@@H]1CO[C@@H](C=[N+]=[N-])C1,0.0
CC(=O)[C@@H]1CO[C@H](C=[N+]=[N-])C1,1.4

### C11H18OS (±1 kJ/mol)

isomer,ΔH relative to the lowest isomer listed (kJ/mol)
C[S@@](=O)/C=C/C=C\C=C\C(C)(C)C,0.0
C[S@@](=O)/C=C/C=C/C=C\C(C)(C)C,12.4
C[S@@](=O)/C=C/C=C\C=C/C(C)(C)C,19.5
C[S@@](=O)\C=C/C=C/C=C/C(C)(C)C,5.4

### C6H14O2 (±1.5 kJ/mol)

isomer,ΔH relative to the lowest isomer listed (kJ/mol)
CO[C@@H](C)CCCO,48.1
COC[C@@H](O)C(C)C,40.9
COCC[C@@H](C)CO,52.7
CCC[C@@H](C)OOC,263.5
CC(C)C[C@@H](O)CO,0.0

### C17H22N2O2S2 (±1.4 kJ/mol)

isomer,ΔH relative to the lowest isomer listed (kJ/mol)
N[C@@H]1CCCCS[C@@H](NS(=O)(=O)c2cccc3ccccc23)C1,1.1
N[C@@H]1CCCCS[C@H](NS(=O)(=O)c2cccc3ccccc23)C1,0.0

### C11H11FO (±1 kJ/mol)

isomer,ΔH relative to the lowest isomer listed (kJ/mol)
O=C(/C=C/Cc1ccccc1)CF,0.0
O=C(/C=C\Cc1ccccc1)CF,8.2

### C14H25NO2 (±3 kJ/mol)

isomer,ΔH relative to the lowest isomer listed (kJ/mol)
C1C[C@@H]2CCOC[C@@H]2[C@H](CC[C@@H]2NCCO2)C1,116.3
O=C(N[C@@H]1CCCCO1)C1CCCCCCC1,48.0
CC(C)(C)[C@@H]1CC[C@@H]2CCO[C@H](C(N)=O)C[C@H]21,0.0

### C7H9F3O2 (±0.9 kJ/mol)

isomer,ΔH relative to the lowest isomer listed (kJ/mol)
O=C(/C=C\C(F)(F)F)CCCO,19.2
O=C(/C=C/C(F)(F)F)CCCO,0.0

### C12H17N3O (±1.1 kJ/mol)

isomer,ΔH relative to the lowest isomer listed (kJ/mol)
C[C@@H]1CCC[C@@H](NC(=O)c2ccnnc2)C1,3.3
C[C@@H]1CCC[C@H](NC(=O)c2ccnnc2)C1,0.0